**Computed geometry and vibrations (gas phase, Å, at the energy minimum)**

OC[C@H]1C[C@@H](Sc2ccnnc2)COC[C@@H]1O, C11H16N2O3S:

Vibrational wavenumbers, cm⁻¹: 4, 27, 37, 74, 101, 145, 150, 181, 212, 242, 267, 279, 285, 314, 331, 336, 368, 375, 385, 442, 480, 497, 512, 546, 607, 618, 668, 750, 762, 766, 830, 860, 880, 931, 955, 957, 977, 994, 1010, 1038, 1042, 1067, 1076, 1080, 1098, 1111, 1123, 1138, 1150, 1158, 1164, 1169, 1194, 1238, 1249, 1282, 1302, 1306, 1315, 1326, 1342, 1362, 1364, 1373, 1388, 1399, 1409, 1422, 1425, 1471, 1473, 1481, 1503, 1511, 1514, 1575, 1596, 2976, 2998, 3011, 3023, 3029, 3035, 3056, 3080, 3085, 3095, 3108, 3188, 3192, 3203, 3754, 3844
Zero-point energy: 170.2 kcal/mol
Entropy at 298.15 K (vibrations below 60 cm^-1 counted as 60): 535.0 J/(mol K)
Rotational constants (GHz): 0.628, 0.257, 0.206

33
OC[C@H]1C[C@@H](Sc2ccnnc2)COC[C@@H]1O
C 1.216 0.234 -4.058
S 2.528 1.051 -0.332
C 1.271 -0.010 0.459
N 0.851 1.427 -4.524
H -3.070 -1.697 1.653
H 1.111 -0.856 -0.211
H 1.086 -0.585 -4.752
H 0.361 -2.375 1.516
O -3.722 -0.178 0.619
C 1.474 2.353 -2.513
N 0.988 2.496 -3.743
H -1.507 -0.407 2.885
H 0.017 1.347 1.563
H 2.594 -1.330 1.541
H -1.206 -0.927 -0.083
C -0.052 0.718 0.673
H 2.041 -0.965 -2.466
C -1.288 -1.074 2.040
H -2.617 1.265 1.492
O -2.252 -2.107 1.956
H 1.549 3.262 -1.932
C 1.741 0.023 -2.787
H -0.219 1.385 -0.177
H -2.474 1.223 -0.265
H -0.157 -2.445 3.202
C -1.253 -0.231 0.764
C 1.871 1.128 -1.968
O 1.001 -0.832 2.762
H -3.830 -0.546 -0.261
C -2.525 0.602 0.632
C 1.926 -0.490 1.761
H 2.524 0.315 2.190
C 0.020 -1.773 2.364

OC[C@@H]1C[C@H]2C[C@H]2C1, C7H12O:

Vibrational wavenumbers, cm⁻¹: 104, 136, 209, 291, 305, 356, 419, 444, 619, 633, 784, 831, 850, 874, 902, 912, 961, 1006, 1030, 1056, 1066, 1071, 1104, 1110, 1123, 1155, 1193, 1197, 1216, 1278, 1297, 1313, 1344, 1356, 1374, 1391, 1409, 1429, 1495, 1497, 1507, 1516, 2995, 3012, 3025, 3056, 3074, 3083, 3096, 3141, 3182, 3191, 3231, 3843
Zero-point energy: 113.1 kcal/mol
Entropy at 298.15 K (vibrations below 60 cm^-1 counted as 60): 356.3 J/(mol K)
Rotational constants (GHz): 4.789, 1.333, 1.181

20
OC[C@@H]1C[C@H]2C[C@H]2C1
H 1.800 -0.673 -1.125
C 0.276 0.516 1.584
H 0.797 -1.656 1.460
H -1.725 -0.184 1.068
H -0.362 -1.437 -0.444
C -0.887 0.361 0.629
H 1.707 -0.723 2.726
C -0.304 -0.359 -0.600
H 1.265 1.004 -1.218
H -1.246 1.354 0.340
C 1.170 0.077 -0.645
H -0.999 1.036 -2.072
H -0.553 -0.540 -2.729
O -2.378 -0.506 -1.893
C -1.036 -0.044 -1.888
C 1.142 -0.693 1.807
H -2.844 -0.068 -1.178
C 1.549 0.343 0.795
H 0.210 1.246 2.377
H 2.419 0.946 1.007

OC[C@H]1C[C@H]2CCC[C@H]12, C8H14O:

Vibrational wavenumbers, cm⁻¹: 85, 116, 130, 195, 282, 293, 358, 396, 468, 511, 607, 638, 755, 824, 852, 871, 890, 916, 956, 985, 1000, 1025, 1059, 1063, 1091, 1120, 1135, 1165, 1186, 1192, 1227, 1233, 1248, 1257, 1269, 1277, 1300, 1319, 1321, 1334, 1379, 1411, 1418, 1440, 1490, 1496, 1504, 1517, 1518, 2971, 2997, 3007, 3052, 3054, 3055, 3068, 3069, 3094, 3095, 3105, 3122, 3129, 3828
Zero-point energy: 131.2 kcal/mol
Entropy at 298.15 K (vibrations below 60 cm^-1 counted as 60): 381.5 J/(mol K)
Rotational constants (GHz): 3.119, 1.094, 0.870

23
OC[C@H]1C[C@H]2CCC[C@H]12
H 0.593 0.945 -3.313
C -0.247 0.247 0.061
C -1.421 0.115 1.011
H -0.619 0.353 3.052
H -2.138 -0.621 0.646
H 1.799 -1.511 -1.480
H -1.960 1.038 1.220
C 0.758 -0.900 1.872
H 0.351 1.117 0.367
C 0.583 -0.976 0.370
H 1.029 -1.835 2.358
H 0.918 1.936 -1.888
H 2.176 0.068 -0.741
H -0.041 -1.848 0.140
H 1.501 -0.148 2.140
C -0.682 -0.424 2.293
C 0.213 1.223 -2.331
H -1.441 2.017 -1.706
O -1.045 1.841 -2.562
H -1.240 -1.250 2.730
C 1.396 -0.675 -0.914
C 0.093 0.015 -1.439
H -0.575 -0.724 -1.885

OC[C@H]1C[C@H]2CCC[C@@H]12, C8H14O:

Vibrational wavenumbers, cm⁻¹: 87, 113, 198, 252, 264, 296, 358, 409, 485, 587, 595, 716, 760, 830, 855, 884, 895, 916, 940, 967, 1000, 1011, 1039, 1059, 1070, 1100, 1121, 1161, 1168, 1184, 1205, 1240, 1255, 1267, 1277, 1286, 1297, 1320, 1327, 1339, 1353, 1360, 1377, 1459, 1487, 1488, 1498, 1512, 1529, 2997, 3030, 3034, 3040, 3043, 3046, 3071, 3085, 3092, 3096, 3102, 3106, 3117, 3855
Zero-point energy: 131.4 kcal/mol
Entropy at 298.15 K (vibrations below 60 cm^-1 counted as 60): 374.0 J/(mol K)
Rotational constants (GHz): 2.857, 1.303, 1.096

23
OC[C@H]1C[C@H]2CCC[C@@H]12
H 2.255 -1.807 -0.594
H -1.820 -1.166 0.305
H 1.428 -0.453 -1.378
C 1.274 -1.424 -0.895
H 1.619 0.451 1.012
H -0.730 2.610 -1.096
H 1.229 -0.670 2.322
H -1.663 2.188 1.120
C 0.869 -0.248 1.386
C -0.950 -0.523 0.194
H 0.690 1.641 -0.739
C -1.110 0.449 -0.979
H -2.172 0.669 -1.106
H -0.751 0.034 -1.921
H 0.042 2.471 1.476
O 0.630 -2.328 -1.785
C -0.383 1.731 -0.556
C -0.554 0.366 1.417
C -0.651 1.813 0.950
H 1.186 -2.444 -2.557
H 0.251 -2.258 0.760
H -1.093 0.170 2.342
C 0.405 -1.271 0.323

OC[C@H]1C[C@@H]2CCC[C@H]12, C8H14O:

Vibrational wavenumbers, cm⁻¹: 61, 122, 161, 243, 277, 294, 341, 388, 478, 579, 600, 759, 810, 850, 861, 865, 893, 909, 937, 965, 981, 1002, 1035, 1068, 1075, 1097, 1110, 1162, 1169, 1182, 1207, 1238, 1245, 1264, 1275, 1288, 1305, 1321, 1341, 1348, 1357, 1362, 1386, 1427, 1480, 1487, 1494, 1511, 1516, 2989, 3035, 3036, 3037, 3042, 3055, 3073, 3088, 3090, 3091, 3094, 3102, 3108, 3830
Zero-point energy: 131.2 kcal/mol
Entropy at 298.15 K (vibrations below 60 cm^-1 counted as 60): 379.0 J/(mol K)
Rotational constants (GHz): 3.602, 1.041, 0.939

23
OC[C@H]1C[C@@H]2CCC[C@H]12
C -0.608 0.362 0.625
C -0.756 0.403 -0.932
C -0.456 -2.145 1.172
O 0.221 -3.362 0.898
H 1.228 -0.871 0.851
C 0.002 1.649 -1.386
H 0.971 -0.844 -1.599
H -0.442 -2.033 2.256
C 1.010 1.911 -0.264
H -0.453 2.424 1.237
H -1.527 0.266 1.203
H 1.858 1.228 -0.354
H 0.470 1.518 -2.362
H -0.689 2.492 -1.458
H -1.766 0.355 -1.331
C 0.213 1.591 1.004
H 1.405 2.926 -0.275
H -0.540 -1.752 -1.436
H -1.505 -2.208 0.857
C 0.196 -0.956 0.508
H 0.846 1.416 1.875
H 0.281 -3.451 -0.056
C 0.042 -0.920 -1.034

OC[C@H]1C[C@@H]2CCC[C@@H]12, C8H14O:

Vibrational wavenumbers, cm⁻¹: 98, 126, 140, 197, 281, 309, 353, 378, 460, 566, 596, 682, 764, 809, 842, 866, 901, 916, 946, 976, 980, 1016, 1045, 1065, 1084, 1102, 1147, 1172, 1182, 1198, 1223, 1237, 1249, 1259, 1269, 1281, 1300, 1317, 1321, 1346, 1393, 1402, 1418, 1439, 1489, 1492, 1505, 1517, 1520, 3002, 3011, 3028, 3040, 3054, 3062, 3068, 3083, 3094, 3098, 3104, 3122, 3124, 3831
Zero-point energy: 131.4 kcal/mol
Entropy at 298.15 K (vibrations below 60 cm^-1 counted as 60): 378.0 J/(mol K)
Rotational constants (GHz): 2.843, 1.240, 0.965

23
OC[C@H]1C[C@@H]2CCC[C@@H]12
C 0.404 1.495 -0.302
H -2.316 -1.894 -0.253
C 0.079 0.278 0.619
H 1.523 2.090 -2.033
O 2.776 1.214 -0.726
C -0.593 -1.927 1.144
H 1.214 -0.994 2.036
C -1.748 -1.198 0.361
H 2.743 0.554 -0.030
H 0.605 2.430 0.219
C 1.490 1.262 -1.327
H -1.767 1.876 -0.262
C 0.699 -1.029 1.076
H -0.396 -0.699 -1.193
H 1.301 0.349 -1.900
H -2.435 -0.716 1.057
H 1.391 -1.426 0.330
H -1.217 1.502 -1.914
C -0.937 -0.171 -0.402
H -0.483 0.694 1.464
H -0.397 -2.906 0.710
C -1.053 1.307 -0.856
H -0.882 -2.092 2.181